# Calculated conformers of O[C@H](F)CO[C@H]1CCCS1 (gas phase, atoms numbered as in the SMILES, hydrogens last, ±0.4 kJ/mol)

conformer	shape	ΔE (kJ/mol)
1	H11-O1-C2-F3 69°; O1-C2-C4-O5 43°; C2-C4-O5-C6 74°; C4-O5-C6-C7 147°	0.00
2	H11-O1-C2-F3 80°; O1-C2-C4-O5 48°; C2-C4-O5-C6 -172°; C4-O5-C6-C7 175°; hydrogen bond O1-H···O5 2.14 Å	5.12
3	H11-O1-C2-F3 82°; O1-C2-C4-O5 47°; C2-C4-O5-C6 -172°; C4-O5-C6-C7 -58°; hydrogen bond O1-H···O5 2.10 Å	7.81
4	H11-O1-C2-F3 79°; O1-C2-C4-O5 44°; C2-C4-O5-C6 174°; C4-O5-C6-C7 80°; hydrogen bond O1-H···O5 2.10 Å	9.60
5	H11-O1-C2-F3 84°; O1-C2-C4-O5 42°; C2-C4-O5-C6 114°; C4-O5-C6-C7 -68°; hydrogen bond O1-H···O5 2.10 Å	10.18